Computed reaction thermochemistry (gas phase, 298.15 K, ±3 kJ/mol)

reaction: reaction enthalpy (kJ/mol) | Gibbs energy of reaction (kJ/mol) | log10 K
CCCCCCN + ClCl (chlorine) → CCCC(Cl)CCN + Cl (hydrogen chloride): -138 | -135 | 23.6
CCCCCCc1ccccc1 + ClCl (chlorine) → CCC(Cl)CCCc1ccccc1 + Cl (hydrogen chloride): -137 | -130 | 22.8
CCCCCNC(C)=O + ClCl (chlorine) → CCC(Cl)CCNC(C)=O + Cl (hydrogen chloride): -140 | -135 | 23.6